**Computed tautomers (isolated molecules, 298.15 K, ±0.4 to 0.9 kcal/mol)**

tautomer A	tautomer B	ΔH (A to B) (kcal/mol)	ΔG (A to B) (kcal/mol)
C#CCC(=O)C=CCN(C)C	C#CC=C(O)C=CCN(C)C	0.4	1.7
COC(=O)CCC(C)SC	COC(O)=CCC(C)SC	25.6	25.4
CCc1ccc(C(=O)OC)s1	CC=c1ccc(=C(O)OC)s1	36.7	35.8
CCc1ccc(C(=O)OC)s1	CC=C1C=CC(C(=O)OC)S1	17.8	17.4
CC(=O)c1ccc(Br)o1	C=C(O)c1ccc(Br)o1	11.9	12.4
CS(=O)(=O)CC(=O)Nc1cccc(C(F)(F)F)c1	CS(=O)(=O)CC(O)=Nc1cccc(C(F)(F)F)c1	12.4	12.6
CS(=O)(=O)CC(=O)Nc1cccc(C(F)(F)F)c1	CS(=O)(=O)C=C(O)Nc1cccc(C(F)(F)F)c1	14.7	15.2
CC(=O)N1CCC(C)CC1	C=C(O)N1CCC(C)CC1	24.1	24.5
CC(c1ncc2ccccc2n1)C1CCCCSCC1	CC(=C1N=c2ccccc2=CN1)C1CCCCSCC1	30.3	29.7
CC(c1ncc2ccccc2n1)C1CCCCSCC1	CC(=C1N=Cc2ccccc2N1)C1CCCCSCC1	17.1	16.6
CC(CCC1CC1)C(=O)N=[N+]=[N-]	CC(CCC1CC1)=C(O)N=[N+]=[N-]	17.9	17.8
CN(C)C1CC([N+](=O)[O-])OC1=O	CN(C)C1CC(=[N+]([O-])O)OC1=O	15.8	15.7
CN(C)C1CC([N+](=O)[O-])OC1=O	CN(C)C1C=C([NH+]([O-])O)OC1=O	38.0	37.3
CN(C)C1CC([N+](=O)[O-])OC1=O	CN(C)C1=C(O)OC([N+](=O)[O-])C1	21.7	21.2
CN(C)C1CC([N+](=O)[O-])OC1=O	CN(C)C1=C(O)OC(=[N+]([O-])O)C1	35.9	35.0
O=C1CC(Cc2ccccc2)C(=O)N1	O=C1NC(O)=CC1Cc1ccccc1	24.2	23.8
O=C1CC(Cc2ccccc2)C(=O)N1	O=C1CC(Cc2ccccc2)=C(O)N1	22.5	21.7
O=C1CC(Cc2ccccc2)C(=O)N1	OC1=CC(Cc2ccccc2)C(O)=N1	34.0	33.6
O=C1CC(Cc2ccccc2)C(=O)N1	Oc1cc(Cc2ccccc2)c(O)[nH]1	36.6	35.3
CC(=O)NC(=O)C=O	CC(O)=NC(=O)C=O	12.4	12.1
CC(=O)NC(=O)C=O	C=C(O)NC(=O)C=O	16.8	17.4
CC(=O)NC(=O)C=O	C=C(O)N=C(O)C=O	28.1	28.8
CC(=O)NC(=O)C=O	CC(=O)N=C(O)C=O	11.5	11.6
Cc1ccc2ccc([N+](=O)[O-])cc2n1	C=C1C=Cc2ccc([N+](=O)[O-])cc2N1	14.4	14.9